Electron affinities of radicals, computed (isolated molecules, 298.15 K, machine-learned potential, ±2 kJ/mol):

radical,anion,electron affinity (kJ/mol)
[CH2]C(=O)C=CSC,[CH2-]C(=O)C=CSC,200
[CH2]S(=O)C=CC(=O)C[Si](C)(C)C,[CH2-]S(=O)C=CC(=O)C[Si](C)(C)C,212
CSC=CC(=O)[CH]CCO,CSC=CC(=O)[CH-]CCO,238
CSC=CC(=O)CCC[O],CSC=CC(=O)CCC[O-],259
CS(=O)C=CC(=O)[CH][Si](C)(C)C,CS(=O)C=CC(=O)[CH-][Si](C)(C)C,262